Tautomers (computed, gas phase, 298.15 K, from a machine-learned potential, ±0.3 kcal/mol)

tautomer A	tautomer B	ΔH (A to B) (kcal/mol)	ΔG (A to B) (kcal/mol)
CN(C)C(=O)CS	CN(C)C(O)C=S	26.1	27.4
CN(C)C(=O)CS	CN(C)C(O)=CS	16.7	17.9